## Geometry, computed (isolated molecules, Å, at the energy minimum)

### CC(C)(C)[C@H]1C[C@@H](C#N)C(=O)O1, C9H13NO2

25
CC(C)(C)[C@H]1C[C@@H](C#N)C(=O)O1 C9H13NO2
C -0.8203 -0.6449 -0.6483
H -0.8915 -1.4545 1.3810
O 3.5684 0.1312 0.4523
H 0.2876 -2.2402 0.3216
H -0.4658 1.9962 0.9392
C 2.1389 1.7599 2.4410
C -0.7006 -1.7847 0.3601
H 0.1757 1.1594 -1.2275
H -2.3822 0.3797 0.4773
H -1.4370 -2.5527 0.1240
H -1.4055 -1.9432 -2.2719
H -2.9704 -0.7050 -0.7786
O 1.5563 -0.1660 -0.4892
C 0.2191 1.1536 0.9296
H -0.0481 0.4714 1.7345
C -0.6384 -1.1984 -2.0612
C 0.2390 0.4294 -0.4139
N 2.4568 1.9175 3.5407
H -0.7260 -0.4043 -2.8047
C 1.6814 1.5677 1.0726
H -2.2862 0.8569 -1.2243
C -2.1923 0.0172 -0.5333
H 1.8810 2.4816 0.5075
C 2.4231 0.4398 0.3460
H 0.3372 -1.6677 -2.1745

Rotational constants (GHz): 1.764, 0.599, 0.515

### CC(C)(C)[C@H]1C[C@H](C#N)OC1=O, C9H13NO2

25
CC(C)(C)[C@H]1C[C@H](C#N)OC1=O C9H13NO2
O 2.5222 0.7454 0.1780
H -0.6261 2.9866 1.7631
H 0.7877 -1.2532 -2.2870
C 1.3908 1.1110 0.2593
C 0.1158 -1.0843 -0.2316
H 1.5366 -1.3242 1.3968
C 0.1132 0.4554 -0.2457
H 0.4935 -2.7177 1.1183
N -0.8994 4.1518 -1.1578
H -1.3029 -2.6556 -0.6468
H 0.0068 0.7857 -1.2860
C -0.9556 1.1499 0.5935
H -1.6261 -1.1634 -1.5304
H -0.1538 -1.2984 1.9254
C -0.6307 3.4518 -0.2781
C -1.2934 -1.5681 -0.5729
O 1.0793 2.2919 0.8884
H 2.0998 -1.2621 -1.1014
C 1.0848 -1.5997 -1.2956
H -2.0169 -1.2812 0.1908
C -0.3265 2.5240 0.8267
H -1.0755 0.6536 1.5556
H 1.0755 -2.6900 -1.3046
C 0.5238 -1.6284 1.1367
H -1.9229 1.2192 0.1055

Rotational constants (GHz): 1.556, 0.676, 0.585

### CC(C)(C)[C@H]1C[C@@H](C#N)OC1=O, C9H13NO2

25
CC(C)(C)[C@H]1C[C@@H](C#N)OC1=O C9H13NO2
H -1.3347 -0.1900 1.9464
H -1.7214 0.5280 -0.4472
H 1.1075 2.0699 0.2103
H -0.5692 1.9329 0.7626
C -1.2684 -0.5586 -2.2475
O -0.0478 0.0650 -2.6522
H -1.9124 -1.2227 -0.2757
H 2.3513 0.1396 2.2315
C 0.8320 0.0940 -1.6017
C 0.1748 -0.5177 -0.3714
C -1.3072 -0.4405 -0.7242
H 2.7200 0.1060 0.5017
C -0.2928 -0.4859 2.0703
H -0.2437 -1.5764 2.0755
C -2.3912 0.1061 -2.9129
C 2.0514 -0.2759 1.2692
C 0.4570 1.6202 0.9591
H 0.4821 -1.5708 -0.3704
O 1.9291 0.5406 -1.7363
N -3.3101 0.6105 -3.3987
C 0.5988 0.0989 0.9750
H 0.0391 -0.1312 3.0460
H 0.7374 2.0210 1.9331
H -1.2485 -1.6029 -2.5643
H 2.1668 -1.3600 1.3218

Rotational constants (GHz): 1.675, 0.629, 0.530

### CC(C)(C)[C@H]1C[C@H](C(=O)O)OC1=O, C9H14O4

27
CC(C)(C)[C@H]1C[C@H](C(=O)O)OC1=O C9H14O4
H -2.5908 -0.3113 1.9423
H -0.1132 1.6303 1.9187
H -0.5732 0.5122 3.1938
H 0.6748 -2.0599 1.9232
C 0.1749 -0.2724 -0.1091
H -2.2326 0.8825 0.6975
O 2.2151 0.5480 -0.9712
C -2.0411 -0.1427 1.0161
C -0.3759 -1.8207 1.7789
H -2.4436 -0.8182 0.2588
C 1.0193 0.3035 -3.0362
C -0.5515 -0.4001 1.2429
C -0.0113 0.6002 2.2637
H -0.8929 -1.9228 2.7338
H -0.0921 -1.1391 -0.7229
H -0.1514 1.8673 -0.2544
H 1.4510 2.1308 -2.0083
C -0.0894 1.0005 -0.9109
H 1.0379 0.4092 2.4840
H 0.3427 0.4769 -4.7694
O 0.4717 1.0573 -4.0081
H -0.9910 0.9600 -1.5166
C 1.6959 -0.2926 -0.0267
O 2.4071 -0.9002 0.7142
O 1.2832 -0.8596 -3.1581
H -0.8040 -2.5474 1.0860
C 1.1804 1.1081 -1.7622

Rotational constants (GHz): 1.393, 0.545, 0.480

### CC(C)(C)[C@H]1C[C@H](C=O)OC1=O, C9H14O3

26
CC(C)(C)[C@H]1C[C@H](C=O)OC1=O C9H14O3
H 0.4075 -1.4842 -2.0527
H 0.8940 1.4940 -2.8138
C 0.1127 1.2533 -2.0920
H 0.9420 -0.9212 1.4260
C -1.0559 -0.6970 2.1933
O -1.0721 2.3262 0.5825
O -2.4938 -2.5472 1.6849
H -3.2704 -0.8045 2.3465
H 2.6250 1.3288 -1.0167
H 1.9507 -0.6877 -2.3678
C -2.3918 -1.4076 2.0615
H 1.4963 2.0796 0.1114
H -0.6622 -0.9078 3.1882
H -0.6814 0.7236 -2.6214
C -0.4195 0.0186 0.0248
C 1.2178 -0.9152 -1.5936
H 1.7025 -1.5495 -0.8511
O -1.2788 0.7150 2.1113
C -0.0821 -1.0375 1.0755
C 0.6916 0.3813 -0.9779
C -0.9362 1.1752 0.8703
H -0.2268 -2.0582 0.7335
H -1.2876 -0.3277 -0.5500
C 1.8356 1.1267 -0.2925
H 2.2772 0.5424 0.5159
H -0.2942 2.1804 -1.6959

Rotational constants (GHz): 1.483, 0.685, 0.563

### CC(C)(C)[C@H]1C[C@@H](CN)C(=O)O1, C9H17NO2

29
CC(C)(C)[C@H]1C[C@@H](CN)C(=O)O1 C9H17NO2
H 1.3774 -0.7153 -3.7369
N 1.0372 -2.1731 -2.2036
H -1.7376 2.3589 1.8383
C 0.8545 0.2423 -1.8994
O -1.2210 0.5301 -0.8408
H 1.1869 -0.7562 -0.0389
C -0.6559 0.1401 -2.0002
H -1.7704 -1.2711 0.8894
H 1.6333 -2.9190 -2.5325
H 0.1177 -2.3375 -2.5946
H -1.3339 -1.2510 2.6006
H 1.9574 0.8410 -0.1024
H 0.6972 1.9021 2.4457
C 1.0812 0.2674 -0.3950
C -0.9878 -1.0022 1.5971
C 0.4342 0.8445 2.5108
C -0.6764 0.4906 1.5238
C -0.2081 0.8976 0.1280
H -0.1120 -1.6151 1.3871
H -2.2799 1.0320 2.8692
H 2.6068 -0.8342 -2.4776
C 1.5344 -0.8805 -2.6675
O -1.3009 -0.2374 -2.9390
C -1.9355 1.2859 1.8663
H 1.1286 1.2030 -2.3458
H -0.1280 1.9895 0.0975
H 1.3334 0.2556 2.3290
H 0.1031 0.6448 3.5298
H -2.7360 1.0670 1.1616

Rotational constants (GHz): 1.643, 0.616, 0.553